Calculated positions (Å), a relaxed molecule. Atoms in no particular order

atom x y z
H1 -0.645 2.325 -0.685
O2 0.447 0.625 -0.454
H3 -0.608 -1.122 -0.171
O4 -1.321 -0.839 -2.410
F5 1.166 -0.445 5.033
H6 -1.594 0.800 -0.636
H7 0.239 0.382 -4.733
C8 -0.674 1.279 -0.969
H9 -1.334 1.157 -4.838
O10 -0.343 -0.183 1.581
H11 1.098 -1.063 0.393
F12 2.207 -2.135 4.192
H13 1.194 1.143 1.886
C14 -0.960 0.145 -3.003
F15 0.092 -1.887 3.870
H16 -1.212 -0.621 -4.965
C17 1.256 -1.247 3.964
C18 0.160 -0.520 0.304
O19 1.577 -0.567 2.852
H20 0.085 0.816 3.260
C21 -0.815 0.268 -4.488
C22 0.607 0.391 2.407
O23 -0.623 1.301 -2.389

Bonds of each atom but hydrogen, with their lengths:
O2: C8 1.396, C18 1.403
O4: C14 1.204
F5: C17 1.339
C8: H1 1.084, O2 1.396, H6 1.089, O23 1.421
O10: C18 1.413, C22 1.384
F12: C17 1.321
C14: O4 1.204, C21 1.497, O23 1.352
F15: C17 1.332
C17: F5 1.339, F12 1.321, F15 1.332, O19 1.342
C18: O2 1.403, H3 1.085, O10 1.413, H11 1.087
O19: C17 1.342, C22 1.434
C21: H7 1.088, H9 1.087, C14 1.497, H16 1.084
C22: O10 1.384, H13 1.087, O19 1.434, H20 1.087
O23: C8 1.421, C14 1.352

Double bond: O4=C14

SMILES: CC(=O)OCOCOCOC(F)(F)F

Atoms in the order of the SMILES: C21, C14, O4, O23, C8, O2, C18, O10, C22, O19, C17, F15, F5, F12